## Enthalpies of homolysis (computed, isolated molecules, 298.15 K, machine-learned potential, ±0.5 kcal/mol)

### CC(C)(C)CC(N)CC(=O)O

bond  radicals formed                 enthalpy of homolysis (kcal/mol)
C-C   [CH3] + C[C](C)CC(N)CC(=O)O     84.7
C-C   C[C](C)C + [CH2]C(N)CC(=O)O     85.1
C-C   [CH2]C(C)(C)C + N[CH]CC(=O)O    81.1
C-N   CC(C)(C)C[CH]CC(=O)O + [NH2]    85.7
C-C   CC(C)(C)C[CH]N + [CH2]C(=O)O    78.8
C-C   [CH2]C(N)CC(C)(C)C + O=[C]O     94.6
C-O   CC(C)(C)CC(N)C[C]=O + [OH]      110.1
C-H   [CH2]C(C)(C)CC(N)CC(=O)O + [H]  100.5
C-H   CC(C)(C)[CH]C(N)CC(=O)O + [H]   98.3
C-H   CC(C)(C)C[C](N)CC(=O)O + [H]    89.5
N-H   CC(C)(C)CC([NH])CC(=O)O + [H]   100.9
C-H   CC(C)(C)CC(N)[CH]C(=O)O + [H]   96.4
O-H   CC(C)(C)CC(N)CC([O])=O + [H]    110.4

### CC(C)(C)CC(N)CC=O

bond  radicals formed              enthalpy of homolysis (kcal/mol)
C-C   [CH3] + C[C](C)CC(N)CC=O     84.3
C-C   C[C](C)C + [CH2]C(N)CC=O     84.2
C-C   [CH2]C(C)(C)C + N[CH]CC=O    80.0
C-N   CC(C)(C)C[CH]CC=O + [NH2]    84.5
C-C   CC(C)(C)C[CH]N + [CH2]C=O    74.5
C-C   [CH2]C(N)CC(C)(C)C + [CH]=O  84.4
C-H   [CH2]C(C)(C)CC(N)CC=O + [H]  101.8
C-H   CC(C)(C)[CH]C(N)CC=O + [H]   98.5
C-H   CC(C)(C)C[C](N)CC=O + [H]    88.4
N-H   CC(C)(C)CC([NH])CC=O + [H]   99.9
C-H   CC(C)(C)CC(N)[CH]C=O + [H]   91.3
C-H   CC(C)(C)CC(N)C[C]=O + [H]    89.0

### CC(C)(C)CC(N)CCl

bond  radicals formed             enthalpy of homolysis (kcal/mol)
C-C   [CH3] + C[C](C)CC(N)CCl     85.1
C-C   C[C](C)C + [CH2]C(N)CCl     84.7
C-C   [CH2]C(C)(C)C + N[CH]CCl    78.7
C-N   CC(C)(C)C[CH]CCl + [NH2]    83.8
C-C   CC(C)(C)C[CH]N + [CH2]Cl    81.0
C-Cl  [CH2]C(N)CC(C)(C)C + [Cl]   86.1
C-H   [CH2]C(C)(C)CC(N)CCl + [H]  101.6
C-H   CC(C)(C)[CH]C(N)CCl + [H]   98.9
C-H   CC(C)(C)C[C](N)CCl + [H]    86.6
N-H   CC(C)(C)CC([NH])CCl + [H]   100.9
C-H   CC(C)(C)CC(N)[CH]Cl + [H]   98.1

### CC(C)(C)CC(N)CS

bond  radicals formed            enthalpy of homolysis (kcal/mol)
C-C   [CH3] + C[C](C)CC(N)CS     84.4
C-C   C[C](C)C + [CH2]C(N)CS     84.3
C-C   [CH2]C(C)(C)C + N[CH]CS    79.3
C-N   CC(C)(C)C[CH]CS + [NH2]    83.2
C-C   CC(C)(C)C[CH]N + [CH2]S    75.3
C-S   [CH2]C(N)CC(C)(C)C + [SH]  75.6
C-H   [CH2]C(C)(C)CC(N)CS + [H]  101.7
C-H   CC(C)(C)[CH]C(N)CS + [H]   97.6
C-H   CC(C)(C)C[C](N)CS + [H]    87.8
N-H   CC(C)(C)CC([NH])CS + [H]   100.4
C-H   CC(C)(C)CC(N)[CH]S + [H]   93.5
S-H   CC(C)(C)CC(N)C[S] + [H]    86.4

### CC(C)(C)CC(N)CS(C)(=O)=O

bond  radicals formed                     enthalpy of homolysis (kcal/mol)
C-C   [CH3] + C[C](C)CC(N)CS(C)(=O)=O     85.3
C-C   C[C](C)C + [CH2]C(N)CS(C)(=O)=O     86.0
C-C   [CH2]C(C)(C)C + CS(=O)(=O)C[CH]N    77.6
C-N   CC(C)(C)C[CH]CS(C)(=O)=O + [NH2]    83.4
C-C   CC(C)(C)C[CH]N + [CH2]S(C)(=O)=O    85.1
C-S   [CH2]C(N)CC(C)(C)C + C[S](=O)=O     73.5
C-S   CC(C)(C)CC(N)C[S](=O)=O + [CH3]     72.0
C-H   [CH2]C(C)(C)CC(N)CS(C)(=O)=O + [H]  101.9
C-H   CC(C)(C)[CH]C(N)CS(C)(=O)=O + [H]   98.1
C-H   CC(C)(C)C[C](N)CS(C)(=O)=O + [H]    86.9
N-H   CC(C)(C)CC([NH])CS(C)(=O)=O + [H]   100.9
C-H   CC(C)(C)CC(N)[CH]S(C)(=O)=O + [H]   100.0
C-H   [CH2]S(=O)(=O)CC(N)CC(C)(C)C + [H]  104.8

### CC(C)CC(N)CBr

bond  radicals formed          enthalpy of homolysis (kcal/mol)
C-C   [CH3] + C[CH]CC(N)CBr    87.7
C-C   C[CH]C + [CH2]C(N)CBr    87.7
C-C   [CH2]C(C)C + N[CH]CBr    76.7
C-N   CC(C)C[CH]CBr + [NH2]    82.8
C-C   CC(C)C[CH]N + [CH2]Br    83.4
C-Br  [CH2]C(N)CC(C)C + [Br]   72.2
C-H   [CH2]C(C)CC(N)CBr + [H]  101.7
C-H   C[C](C)CC(N)CBr + [H]    96.0
C-H   CC(C)[CH]C(N)CBr + [H]   99.2
C-H   CC(C)C[C](N)CBr + [H]    83.1
N-H   CC(C)CC([NH])CBr + [H]   101.4
C-H   CC(C)CC(N)[CH]Br + [H]   98.8